## Bond dissociation enthalpies of Cc1ccco1 (2-methylfuran), computed (gas phase, 298.15 K, ±0.4 kcal/mol)

bond  radicals formed                     bond dissociation enthalpy (kcal/mol)
C-C   [CH3] (methyl radical) + [c]1ccco1  112.9
C-H   [CH2]c1ccco1 + [H] (hydrogen atom)  87.0
C-H   Cc1[c]cco1 + [H] (hydrogen atom)    119.8
C-H   Cc1c[c]co1 + [H] (hydrogen atom)    119.7
C-H   Cc1cc[c]o1 + [H] (hydrogen atom)    119.7